Calculated bond dissociation enthalpies of O=C(O)C1CCC1Cl (gas phase, 298.15 K, machine-learned potential, ±1.9 kJ/mol)

bond,radicals formed,bond dissociation enthalpy (kJ/mol)
C-Cl,O=C(O)C1[CH]CC1 + chlorine atom ([Cl]),364
C-C,O=[C]O + ClC1[CH]CC1,390
C-H,O=C(O)[C]1CCC1Cl + hydrogen atom ([H]),399
C-H,O=C(O)C1CC[C]1Cl + hydrogen atom ([H]),410
C-H,O=C(O)C1C[CH]C1Cl + hydrogen atom ([H]),423
C-H,O=C(O)C1[CH]CC1Cl + hydrogen atom ([H]),425
C-O,O=[C]C1CCC1Cl + hydroxyl radical ([OH]),458
O-H,[O]C(=O)C1CCC1Cl + hydrogen atom ([H]),461